# Bond dissociation enthalpies, computed (isolated molecules, 298.15 K, some bonds left out, machine-learned potential, ±0.5 kcal/mol)

## NNC1CCCSCC1

bond: radicals formed | bond dissociation enthalpy (kcal/mol)
- C-H: NNC1C[CH]CSCC1 + [H] | 97.3
- C-H: NNC1[CH]CCSCC1 + [H] | 97.3
- C-H: NNC1[CH]CSCCC1 + [H] | 97.3
- C-H: NNC1C[CH]SCCC1 + [H] | 92.0
- C-H: NNC1CC[CH]SCC1 + [H] | 91.8
- C-H: NN[C]1CCCSCC1 + [H] | 89.6
- N-H: [NH]NC1CCCSCC1 + [H] | 80.8
- N-H: N[N]C1CCCSCC1 + [H] | 79.7
- C-N: [NH]N + [CH]1CCCSCC1 | 65.0
- N-N: [NH2] + [NH]C1CCCSCC1 | 64.5

## NNC1CCNC1C(=O)c1cnc(Br)o1

- C-H: NNC1CCNC1C(=O)c1[c]nc(Br)o1 + [H] | 119.6
- C-C: NNC1CCNC1[C]=O + Brc1nc[c]o1 | 108.5
- C-H: NNC1[CH]CNC1C(=O)c1cnc(Br)o1 + [H] | 100.7
- N-H: NNC1CC[N]C1C(=O)c1cnc(Br)o1 + [H] | 95.5
- C-H: NNC1C[CH]NC1C(=O)c1cnc(Br)o1 + [H] | 92.8
- C-H: NN[C]1CCNC1C(=O)c1cnc(Br)o1 + [H] | 91.7
- C-Br: NNC1CCNC1C(=O)c1cn[c]o1 + [Br] | 84.2
- N-H: [NH]NC1CCNC1C(=O)c1cnc(Br)o1 + [H] | 82.9
- C-C: NNC1[CH]NCC1 + O=[C]c1cnc(Br)o1 | 81.2
- N-H: N[N]C1CCNC1C(=O)c1cnc(Br)o1 + [H] | 79.9
- C-H: NNC1CCN[C]1C(=O)c1cnc(Br)o1 + [H] | 71.6
- C-N: [NH]N + O=C(c1cnc(Br)o1)C1[CH]CCN1 | 66.4
- N-N: [NH2] + [NH]C1CCNC1C(=O)c1cnc(Br)o1 | 65.3

## NNC1CCOC1

- C-H: NNC1[CH]COC1 + [H] | 98.6
- C-H: NNC1C[CH]OC1 + [H] | 94.0
- C-H: NNC1[CH]OCC1 + [H] | 93.0
- C-H: NN[C]1CCOC1 + [H] | 92.7
- N-H: [NH]NC1CCOC1 + [H] | 81.0
- N-H: N[N]C1CCOC1 + [H] | 79.5
- C-N: [NH]N + [CH]1CCOC1 | 66.1
- N-N: [NH2] + [NH]C1CCOC1 | 64.5

## NNC1CCOCC1

- C-H: NNC1[CH]COCC1 + [H] | 101.1
- C-H: NNC1C[CH]OCC1 + [H] | 95.5
- C-H: NN[C]1CCOCC1 + [H] | 92.3
- N-H: [NH]NC1CCOCC1 + [H] | 80.7
- N-H: N[N]C1CCOCC1 + [H] | 79.4
- C-N: [NH]N + [CH]1CCOCC1 | 67.3
- N-N: [NH2] + [NH]C1CCOCC1 | 64.8

## NNC1CCSC1NO

- C-H: NNC1[CH]CSC1NO + [H] | 100.3
- C-H: NNC1C[CH]SC1NO + [H] | 92.4
- C-H: NN[C]1CCSC1NO + [H] | 92.0
- C-H: NNC1CCS[C]1NO + [H] | 89.5
- N-H: NNC1CCSC1[N]O + [H] | 83.2
- N-H: [NH]NC1CCSC1NO + [H] | 80.2
- N-H: N[N]C1CCSC1NO + [H] | 78.2
- O-H: NNC1CCSC1N[O] + [H] | 75.4
- C-N: [NH]N + ONC1[CH]CCS1 | 66.9
- N-N: [NH2] + [NH]C1CCSC1NO | 64.6
- C-N: NNC1[CH]SCC1 + [NH]O | 62.5
- N-O: [NH]C1SCCC1NN + [OH] | 60.4

## NNC1CCSCC1

- C-H: NNC1[CH]CSCC1 + [H] | 98.8
- C-H: NNC1C[CH]SCC1 + [H] | 93.3
- C-H: NN[C]1CCSCC1 + [H] | 91.4
- N-H: [NH]NC1CCSCC1 + [H] | 80.7
- N-H: N[N]C1CCSCC1 + [H] | 79.4
- C-N: [NH]N + [CH]1CCSCC1 | 67.2
- N-N: [NH2] + [NH]C1CCSCC1 | 64.6

## NNC1CCSCO1

- C-H: NNC1[CH]CSCO1 + [H] | 100.3
- C-H: NN[C]1CCSCO1 + [H] | 94.0
- C-H: NNC1C[CH]SCO1 + [H] | 93.1
- C-H: NNC1CCS[CH]O1 + [H] | 92.6
- N-H: [NH]NC1CCSCO1 + [H] | 84.5
- N-H: N[N]C1CCSCO1 + [H] | 81.2
- N-N: [NH2] + [NH]C1CCSCO1 | 66.9